Calculated geometry (isolated molecules, Å, at the energy minimum):

34
C12H18N2O2
N -1.71 2.61 -0.09
C -1.49 2.75 -1.52
N -0.17 -0.67 0.40
H -1.62 3.80 -1.78
C 0.22 2.52 -3.34
H -2.58 3.01 0.24
H 2.88 -3.33 2.61
O 1.63 -2.68 -0.44
H 1.54 -4.15 1.78
C 0.04 0.81 -1.51
H -0.48 0.21 -2.26
H 0.16 3.58 -3.59
H 3.38 -3.40 0.27
H 1.22 2.17 -3.59
H -2.59 1.68 2.25
C 2.60 -2.71 0.58
C -1.92 1.01 1.73
H 0.61 2.86 -1.25
H -0.49 1.98 -3.97
C -0.19 -2.33 2.15
H -0.77 -2.58 3.04
H 1.09 0.49 -1.53
H -2.22 2.17 -2.11
O 1.18 -2.25 2.53
C 2.05 -3.19 1.91
C -1.54 -0.20 2.29
H -0.33 -3.12 1.41
H 1.02 -1.94 -0.25
C -0.53 0.49 -0.15
C -1.41 1.38 0.48
H 3.05 -1.72 0.73
H -1.91 -0.50 3.26
C -0.09 2.28 -1.87
C -0.66 -1.02 1.60
SMILES: C[C@H]1CNc2ccc(COCCO)nc2C1

19
C8H9ClO
C -0.88 -0.47 -1.03
C 1.59 0.72 -1.47
C -0.33 0.36 -0.05
H -1.84 -0.93 -0.86
H 1.33 1.61 0.47
H -0.64 -1.33 -2.98
C 1.04 -0.10 -2.44
H -2.12 0.53 1.13
H -1.09 -0.17 3.29
H 1.16 -0.60 1.70
O 0.73 -0.47 2.55
H -0.80 1.57 1.65
Cl -1.29 -2.06 1.93
C 0.91 0.95 -0.28
H 1.57 -0.28 -3.37
C -0.63 -0.41 2.34
H 2.55 1.19 -1.64
C -0.20 -0.69 -2.22
C -1.04 0.58 1.26
SMILES: O[C@H](Cl)Cc1ccccc1

30
C11H11N7O
C 1.15 1.79 -1.49
H 3.23 1.33 -1.91
N 0.75 1.54 -4.19
H -3.37 -4.79 0.22
N -1.50 -1.46 1.52
H 1.67 1.33 2.55
N -2.03 -3.07 2.81
H 3.20 2.23 2.59
H -0.61 2.65 0.10
H 2.76 1.11 -4.35
N 0.01 2.02 0.60
C 2.21 2.18 2.14
H -1.20 2.00 -3.70
O 3.49 1.98 0.13
C 2.40 2.03 0.66
C -0.20 1.85 -3.31
H -2.17 -2.24 -0.35
C -0.99 -0.26 1.18
N -1.49 -1.90 2.81
C 2.24 1.48 -2.31
H -3.91 -4.88 1.90
C -0.56 0.82 0.86
C 1.97 1.36 -3.66
C -2.07 -2.40 0.70
C -3.05 -4.73 1.25
C -2.40 -3.42 1.54
N -0.07 1.98 -1.99
H -2.35 -5.55 1.44
N 1.23 1.94 -0.10
H 1.64 3.07 2.37
SMILES: CC(=O)N(NC#Cn1cc(C)nn1)c1ccncn1